Conformers, calculated (gas phase, atoms numbered as in the SMILES, hydrogens last, machine-learned potential, ±0.4 kJ/mol):

O=C1O[C@H](F)C[C@H]1O

conformer	shape	energy above the lowest (kJ/mol)
1	C6-C7-O8-H13 154°	0.00
2	C6-C7-O8-H13 171°	11.76

O=C[C@H](CCF)c1ccccc1

conformer	shape	energy above the lowest (kJ/mol)
1	O1-C2-C3-C4 6°; C2-C3-C4-C5 177°; C3-C4-C5-F6 -59°; C2-C3-C7-C8 -127°	0.00
2	O1-C2-C3-C4 9°; C2-C3-C4-C5 70°; C3-C4-C5-F6 61°; C2-C3-C7-C8 -124°	1.46
3	O1-C2-C3-C4 4°; C2-C3-C4-C5 177°; C3-C4-C5-F6 -179°; C2-C3-C7-C8 -118°	6.54
4	O1-C2-C3-C4 -104°; C2-C3-C4-C5 74°; C3-C4-C5-F6 65°; C2-C3-C7-C8 -104°	10.60
5	O1-C2-C3-C4 0°; C2-C3-C4-C5 -71°; C3-C4-C5-F6 -178°; C2-C3-C7-C8 38°	10.71

O=C(c1cncs1)c1snc(F)c1NC1CCCCC1

conformer	shape	energy above the lowest (kJ/mol)
1	O1-C2-C3-C4 -16°; O1-C2-C8-S9 174°; C11-C13-N14-C15 21°; C13-N14-C15-C16 -175°; hydrogen bond N14-H···O1 1.94 Å	0.00
2	O1-C2-C3-C4 -16°; O1-C2-C8-S9 174°; C11-C13-N14-C15 22°; C13-N14-C15-C16 -173°; hydrogen bond N14-H···O1 1.93 Å	1.11
3	O1-C2-C3-C4 -165°; O1-C2-C8-S9 41°; C11-C13-N14-C15 -95°; C13-N14-C15-C16 -86°; N14 on C15 axial	2.74
4	O1-C2-C3-C4 162°; O1-C2-C8-S9 -32°; C11-C13-N14-C15 134°; C13-N14-C15-C16 -80°	13.88

O=C(/C=C/c1cccs1)CO

conformer	shape	energy above the lowest (kJ/mol)
1	O1-C2-C3-C4 -1°; C3-C4-C5-C6 180°; O1-C2-C10-O11 0°; C2-C10-O11-H19 0°; hydrogen bond O11-H···O1 2.01 Å	0.00
2	O1-C2-C3-C4 180°; C3-C4-C5-C6 180°; O1-C2-C10-O11 0°; C2-C10-O11-H19 0°; hydrogen bond O11-H···O1 1.98 Å	2.32
3	O1-C2-C3-C4 0°; C3-C4-C5-C6 1°; O1-C2-C10-O11 0°; C2-C10-O11-H19 0°; hydrogen bond O11-H···O1 2.01 Å	5.10
4	O1-C2-C3-C4 180°; C3-C4-C5-C6 0°; O1-C2-C10-O11 0°; C2-C10-O11-H19 0°; hydrogen bond O11-H···O1 1.98 Å	6.58
5	O1-C2-C3-C4 -4°; C3-C4-C5-C6 178°; O1-C2-C10-O11 156°; C2-C10-O11-H19 -75°	17.08

O=C(/C=C\c1cccs1)CO

conformer	shape	energy above the lowest (kJ/mol)
1	O1-C2-C3-C4 1°; C3-C4-C5-C6 0°; O1-C2-C10-O11 -1°; C2-C10-O11-H19 1°; hydrogen bond O11-H···O1 2.00 Å	0.00
2	O1-C2-C3-C4 -121°; C3-C4-C5-C6 29°; O1-C2-C10-O11 12°; C2-C10-O11-H19 -14°; hydrogen bond O11-H···O1 2.05 Å	10.16
3	O1-C2-C3-C4 -178°; C3-C4-C5-C6 64°; O1-C2-C10-O11 -9°; C2-C10-O11-H19 8°; hydrogen bond O11-H···O1 1.98 Å	14.04
4	O1-C2-C3-C4 -178°; C3-C4-C5-C6 -70°; O1-C2-C10-O11 7°; C2-C10-O11-H19 -7°; hydrogen bond O11-H···O1 1.98 Å	14.09

C=C[C@H](C)OC/C=C/S

conformer	shape	energy above the lowest (kJ/mol)
1	C1-C2-C3-C4 -118°; C2-C3-O5-C6 -66°; C3-O5-C6-C7 -68°; O5-C6-C7-C8 120°; C7-C8-S9-H21 -1°	0.00
2	C1-C2-C3-C4 -118°; C2-C3-O5-C6 -66°; C3-O5-C6-C7 -66°; O5-C6-C7-C8 122°; C7-C8-S9-H21 174°	1.50
3	C1-C2-C3-C4 -119°; C2-C3-O5-C6 -70°; C3-O5-C6-C7 180°; O5-C6-C7-C8 0°; C7-C8-S9-H21 1°	3.20
4	C1-C2-C3-C4 -117°; C2-C3-O5-C6 -67°; C3-O5-C6-C7 -175°; O5-C6-C7-C8 4°; C7-C8-S9-H21 153°	3.54
5	C1-C2-C3-C4 -122°; C2-C3-O5-C6 -74°; C3-O5-C6-C7 -82°; O5-C6-C7-C8 -10°; C7-C8-S9-H21 2°	4.15